**Length of the C-O bond by substituent, computed (isolated molecules)**

| substituent | molecule | length of the C-O bond (Å) |
| --- | --- | --- |
| carbamoyl | N=C(O)CC(N)=O | 1.359 |
| trifluoromethoxy | N=C(O)COC(F)(F)F | 1.347 |
| 4-methoxyphenyl | COc1ccc(CC(=N)O)cc1 | 1.352 |
| isopropyl | CC(C)CC(=N)O | 1.351 |
| chloro | N=C(O)CCl | 1.350 |
| dimethylphosphino | CP(C)CC(=N)O | 1.353 |
| 4-cyanophenyl | N#Cc1ccc(CC(=N)O)cc1 | 1.350 |
| 4-(trifluoromethyl)phenyl | N=C(O)Cc1ccc(C(F)(F)F)cc1 | 1.351 |